Calculated forces (±0.009 eV/Å), one bond to hydrogen stretched or pressed. Atoms in the order of the SMILES, hydrogens last

molecule,bond,relaxed length (Å),length (Å),"force on H, away from its neighbour (eV/Å)",energy above the relaxed shape (eV)
C=C[C@H](CC)N/C=C\C=O,C5–H19,1.088,1.197,-2.655,0.160